# Calculated conformers (gas phase, atoms numbered as in the SMILES, hydrogens last, ±0.4 kJ/mol)

## C=C[C@H]1N[C@H](C(C)=O)[C@H](F)[C@@]2(Br)C[C@H](Br)CO[C@H]12

conformer	shape	relative energy (kJ/mol)
1	C1-C2-C3-N4 119°; N4-C5-C6-C7 178°; C2 on C3 equatorial; C6 on C5 axial; F10 on C9 equatorial; Br12 on C11 axial; C13 on C11 equatorial; O17 on C18 equatorial; C9 on C11 equatorial; Br12 on C11 axial; Br15 on C14 axial; C3 on C18 equatorial	0.00
2	C1-C2-C3-N4 -8°; N4-C5-C6-C7 179°	8.04
3	C1-C2-C3-N4 -9°; N4-C5-C6-C7 178°	11.77
4	C1-C2-C3-N4 11°; N4-C5-C6-C7 174°; C2 on C3 equatorial; C6 on C5 axial; F10 on C9 equatorial; Br12 on C11 axial; C13 on C11 equatorial; O17 on C18 equatorial; C9 on C11 equatorial; Br12 on C11 axial; Br15 on C14 axial; C3 on C18 equatorial	16.36

## C=C[C@H]1N[C@H](C(C)=O)[C@H](F)[C@@]2(Br)C[C@H](Br)CO[C@@H]12

conformer	shape	relative energy (kJ/mol)
1	C1-C2-C3-N4 121°; N4-C5-C6-C7 178°; C2 on C3 equatorial; C6 on C5 axial; F10 on C9 equatorial; Br12 on C11 axial; C13 on C11 equatorial; O17 on C18 axial; C9 on C11 axial; Br12 on C11 equatorial; Br15 on C14 equatorial; C3 on C18 equatorial	0.00
2	C1-C2-C3-N4 -8°; N4-C5-C6-C7 178°; C2 on C3 equatorial; C6 on C5 axial; F10 on C9 equatorial; Br12 on C11 axial; C13 on C11 equatorial; O17 on C18 axial; C9 on C11 axial; Br12 on C11 equatorial; Br15 on C14 equatorial; C3 on C18 equatorial	5.36
3	C1-C2-C3-N4 -130°; N4-C5-C6-C7 179°; C2 on C3 equatorial; C6 on C5 axial; F10 on C9 equatorial; Br12 on C11 axial; C13 on C11 equatorial; O17 on C18 axial; C9 on C11 axial; Br12 on C11 equatorial; Br15 on C14 equatorial; C3 on C18 equatorial	11.94
4	C1-C2-C3-N4 121°; N4-C5-C6-C7 178°	29.18
5	C1-C2-C3-N4 123°; N4-C5-C6-C7 -179°	32.12

## FC(F)N1CCC[C@H](Sc2ccccc2)C1

conformer	shape	relative energy (kJ/mol)
1	F1-C2-N4-C5 -61°; C7-C8-S9-C10 173°; C8-S9-C10-C11 116°; C2 on N4 equatorial; S9 on C8 equatorial	0.00
2	F1-C2-N4-C5 -61°; C7-C8-S9-C10 -59°; C8-S9-C10-C11 90°; C2 on N4 equatorial; S9 on C8 equatorial	2.33
3	F1-C2-N4-C5 72°; C7-C8-S9-C10 -61°; C8-S9-C10-C11 94°; C2 on N4 equatorial; S9 on C8 equatorial	2.64
4	F1-C2-N4-C5 73°; C7-C8-S9-C10 66°; C8-S9-C10-C11 -117°; C2 on N4 equatorial; S9 on C8 equatorial	3.87
5	F1-C2-N4-C5 -177°; C7-C8-S9-C10 -60°; C8-S9-C10-C11 -93°; C2 on N4 equatorial; S9 on C8 equatorial	12.78

## C=C[C@H](OC(C)=O)S/C=C/c1ccc(Cl)cc1

conformer	shape	relative energy (kJ/mol)
1	C1-C2-C3-O4 3°; C2-C3-O4-C5 142°; C3-O4-C5-C6 175°; C2-C3-S8-C9 -171°; C3-S8-C9-C10 -137°	0.00
2	C1-C2-C3-O4 5°; C2-C3-O4-C5 153°; C3-O4-C5-C6 174°; C2-C3-S8-C9 59°; C3-S8-C9-C10 146°	0.66
3	C1-C2-C3-O4 2°; C2-C3-O4-C5 152°; C3-O4-C5-C6 175°; C2-C3-S8-C9 53°; C3-S8-C9-C10 -152°	1.60
4	C1-C2-C3-O4 -130°; C2-C3-O4-C5 142°; C3-O4-C5-C6 177°; C2-C3-S8-C9 -179°; C3-S8-C9-C10 -137°	1.94
5	C1-C2-C3-O4 -127°; C2-C3-O4-C5 142°; C3-O4-C5-C6 178°; C2-C3-S8-C9 -176°; C3-S8-C9-C10 -139°	2.79

## C=C[C@H](OC(C)=O)S/C=C\c1ccc(Cl)cc1

conformer	shape	relative energy (kJ/mol)
1	C1-C2-C3-O4 1°; C2-C3-O4-C5 153°; C3-O4-C5-C6 175°; C2-C3-S8-C9 56°; C3-S8-C9-C10 172°	0.00
2	C1-C2-C3-O4 1°; C2-C3-O4-C5 153°; C3-O4-C5-C6 175°; C2-C3-S8-C9 56°; C3-S8-C9-C10 -167°	0.19
3	C1-C2-C3-O4 6°; C2-C3-O4-C5 138°; C3-O4-C5-C6 -180°; C2-C3-S8-C9 -161°; C3-S8-C9-C10 -164°	1.15
4	C1-C2-C3-O4 -122°; C2-C3-O4-C5 153°; C3-O4-C5-C6 176°; C2-C3-S8-C9 63°; C3-S8-C9-C10 -174°	6.87
5	C1-C2-C3-O4 -128°; C2-C3-O4-C5 136°; C3-O4-C5-C6 176°; C2-C3-S8-C9 -177°; C3-S8-C9-C10 -102°	11.33

## O=Cc1cccc(Cl)n1

conformer	shape	relative energy (kJ/mol)
1	O1-C2-C3-C4 1°	0.00
2	O1-C2-C3-C4 180°	17.62